Reaction thermochemistry (calculated, gas phase, 298.15 K, from a machine-learned potential, ±3 kJ/mol):

reaction,type,heat of reaction (kJ/mol)
CC(=O)CC=CCC(=O)O + CN -> CN=C(C)CC=CCC(=O)O + O,imine formation with methylamine,-3.9
CC(=O)CC=CCC(=O)O + BrBr -> CC(=O)CC(Br)C(Br)CC(=O)O,addition of bromine to the C=C bond,-121.3
CC(=O)CC=CCC(=O)O + C -> CCC=CCC(C)=O + O=CO,exchange of groups with methane,39.0
CC(=O)CC=CCC(=O)O + ClCl -> CC(=O)CC=CC(Cl)C(=O)O + Cl,chlorination of a saturated carbon,-105.5